**Computed vibrations (gas phase, harmonic)**

**COCO[SiH2]Cc1ccccc1, C9H14O2Si**

Frequencies (harmonic, cm-1): 22, 39, 47, 62, 74, 126, 170, 205, 236, 242, 338, 408, 410, 488, 505, 558, 591, 628, 709, 711, 753, 776, 789, 814, 854, 869, 899, 925, 957, 964, 985, 1003, 1018, 1050, 1075, 1090, 1132, 1142, 1173, 1176, 1186, 1193, 1200, 1238, 1245, 1329, 1334, 1362, 1441, 1458, 1480, 1487, 1499, 1518, 1531, 1531, 1630, 1652, 2230, 2273, 3019, 3029, 3045, 3090, 3092, 3103, 3151, 3170, 3171, 3186, 3194, 3207
Zero-point energy: 558 kJ/mol
Entropy at 298.15 K (vibrations below 60 cm^-1 counted as 60): 482.1 J/(mol K)
Rotational constants (GHz): 2.074, 0.346, 0.338

**COCO[SiH2]N, C2H9NO2Si**

Frequencies (harmonic, cm-1): 64, 83, 126, 187, 209, 268, 302, 368, 409, 549, 613, 756, 820, 886, 914, 938, 952, 964, 1093, 1144, 1186, 1192, 1246, 1333, 1441, 1480, 1499, 1519, 1532, 1591, 2256, 2297, 3018, 3029, 3092, 3093, 3149, 3597, 3696
Zero-point energy: 316 kJ/mol
Entropy at 298.15 K (vibrations below 60 cm^-1 counted as 60): 377.9 J/(mol K)
Rotational constants (GHz): 4.550, 1.999, 1.580

**COC[SiH2]OCC#N, C4H9NO2Si**

Frequencies (harmonic, cm-1): 52, 81, 93, 134, 164, 200, 214, 240, 308, 343, 390, 555, 596, 702, 741, 784, 827, 913, 934, 960, 967, 1038, 1147, 1159, 1186, 1213, 1236, 1311, 1331, 1409, 1468, 1487, 1498, 1500, 1513, 2254, 2288, 2295, 2975, 3007, 3018, 3053, 3075, 3111, 3140
Zero-point energy: 340 kJ/mol
Entropy at 298.15 K (vibrations below 60 cm^-1 counted as 60): 415.4 J/(mol K)
Rotational constants (GHz): 1.830, 1.690, 0.994

**COC[SiH2]OCCC(C)=O, C6H14O3Si**

Frequencies (harmonic, cm-1): 22, 65, 85, 98, 119, 133, 151, 172, 192, 252, 260, 308, 354, 389, 418, 498, 573, 612, 686, 737, 765, 787, 833, 878, 939, 961, 969, 976, 994, 1056, 1100, 1149, 1160, 1186, 1208, 1216, 1241, 1245, 1299, 1338, 1379, 1403, 1414, 1462, 1463, 1470, 1483, 1486, 1500, 1517, 1522, 1770, 2221, 2286, 2959, 2998, 3010, 3029, 3040, 3045, 3063, 3086, 3111, 3114, 3128, 3162
Zero-point energy: 518 kJ/mol
Entropy at 298.15 K (vibrations below 60 cm^-1 counted as 60): 471.7 J/(mol K)
Rotational constants (GHz): 1.175, 1.108, 0.671

**COC[SiH2]OCCF, C4H11FO2Si**

Frequencies (harmonic, cm-1): 39, 63, 84, 106, 134, 176, 184, 243, 306, 317, 389, 492, 588, 704, 734, 768, 828, 890, 938, 964, 968, 972, 1096, 1141, 1156, 1179, 1184, 1214, 1242, 1281, 1323, 1334, 1411, 1447, 1464, 1485, 1499, 1502, 1505, 1514, 2242, 2273, 2966, 2997, 3015, 3032, 3059, 3060, 3085, 3124, 3133
Zero-point energy: 400 kJ/mol
Entropy at 298.15 K (vibrations below 60 cm^-1 counted as 60): 427.8 J/(mol K)
Rotational constants (GHz): 1.819, 1.398, 0.911

**COC[SiH2]OCN, C3H11NO2Si**

Frequencies (harmonic, cm-1): 27, 55, 72, 85, 162, 197, 239, 271, 365, 387, 422, 583, 706, 737, 781, 830, 887, 934, 950, 966, 972, 1058, 1159, 1172, 1184, 1212, 1239, 1271, 1330, 1400, 1430, 1467, 1486, 1498, 1515, 1527, 1678, 2234, 2268, 2959, 2996, 3001, 3047, 3054, 3111, 3137, 3525, 3612
Zero-point energy: 390 kJ/mol
Entropy at 298.15 K (vibrations below 60 cm^-1 counted as 60): 417.0 J/(mol K)
Rotational constants (GHz): 3.224, 1.145, 0.891